Distorted molecules, calculated positions (Å) and forces (meV/Å, ±9). Atoms in the order of the SMILES, hydrogens last

CC(C)(C)[C@H]1CCN([N+](=O)[O-])C(=O)C1

Energy above the relaxed shape: 542 meV

atom  x (Å)   y (Å)   z (Å)   Fx (meV/Å)  Fy (meV/Å)  Fz (meV/Å)
C1    -1.925  -1.558  -1.079  -978        -1821       2181
C2    -1.195  -1.174  0.230   317         691         -1572
C3    -0.383  -2.367  0.685   1101        1587        353
C4    -2.230  -0.805  1.264   447         -830        1085
C5    -0.302  0.100   -0.081  -859        -1726       1374
C6    0.451   0.577   1.143   2787        -499        -2396
C7    1.155   1.884   0.797   1591        -490        1172
N8    2.051   1.711   -0.396  -958        528         1200
N9    2.844   2.853   -0.615  1919        -444        -1492
O10   2.607   3.857   0.003   -508        545         545
O11   3.781   2.699   -1.400  -937        7           650
C12   1.491   1.138   -1.550  -643        -1486       875
O13   1.694   1.500   -2.658  331         643         -1240
C14   0.629   -0.100  -1.235  203         1483        -809
H15   -2.503  -0.766  -1.460  -507        1146        -666
H16   -1.277  -1.982  -1.808  541         -162        -674
H17   -2.676  -2.364  -0.800  831         759         -430
H18   0.406   -2.625  -0.014  -121        -264        -204
H19   0.108   -2.125  1.623   152         -23         242
H20   -1.021  -3.169  0.888   -891        -1459       35
H21   -1.769  -0.611  2.243   -56         130         -241
H22   -2.896  -1.646  1.449   -148        -55         -160
H23   -2.817  0.039   0.987   -448        703         -298
H24   -1.009  0.852   -0.294  -949        1083        -649
H25   1.239   -0.170  1.343   -283        232         296
H26   -0.116  0.730   1.991   -1345       221         1646
H27   1.853   2.180   1.636   -953        -185        -935
H28   0.421   2.655   0.654   -152        569         -287
H29   1.291   -0.906  -1.060  864         -852        346
H30   0.151   -0.301  -2.186  -347        -29         53

Bond to hydrogen, length, relaxed length, force on H away from its neighbour:
C1–H15 1.052 1.091 1383
C1–H16 1.064 1.089 856
C1–H17 1.136 1.090 -1193
C3–H18 1.085 1.090 106
C3–H19 1.086 1.090 273
C3–H20 1.045 1.090 1671
C4–H21 1.099 1.089 -215
C4–H22 1.089 1.091 106
C4–H23 1.065 1.092 882
C5–H24 1.054 1.098 1541
C6–H25 1.104 1.092 -305
C6–H26 1.032 1.089 2125
C7–H27 1.131 1.086 -1330
C7–H28 1.074 1.091 551
C14–H29 1.058 1.093 1247
C14–H30 1.083 1.086 112

C=C[C@H](COC)S/C=C/NC(C)=O

Energy above the relaxed shape: 412 meV

atom  x (Å)   y (Å)   z (Å)   Fx (meV/Å)  Fy (meV/Å)  Fz (meV/Å)
C1    1.124   1.220   -2.492  1855        1255        924
C2    1.017   1.845   -1.299  -1897       -1944       -1367
C3    -0.200  1.619   -0.427  235         100         -650
C4    -0.844  2.928   -0.060  -339        412         1841
O5    0.096   3.701   0.702   -270        -146        -411
C6    -0.448  4.935   1.137   -1241       -1533       231
S7    0.265   0.738   1.101   146         -589        -198
C8    0.586   -0.874  0.411   -362        607         160
C9    -0.121  -1.941  0.833   2605        733         -1890
N10   0.216   -3.205  0.384   -1094       -926        1029
C11   -0.482  -4.309  0.844   1124        -840        -2466
C12   -0.001  -5.661  0.262   287         514         1932
O13   -1.447  -4.213  1.528   -1426       143         1535
H14   2.039   1.331   -3.089  -535        61          212
H15   0.394   0.569   -2.865  -1030       -803        -356
H16   1.753   2.490   -0.948  1128        939         636
H17   -0.963  1.006   -0.947  498         260         170
H18   -1.746  2.732   0.587   596         205         -600
H19   -1.140  3.498   -0.931  -142        15          -421
H20   -0.784  5.543   0.325   -25         487         -753
H21   -1.332  4.748   1.774   277         65          -78
H22   0.288   5.422   1.709   912         617         569
H23   1.384   -0.946  -0.341  -350        -33         405
H24   -0.886  -1.877  1.518   -1531       -21         1302
H25   0.977   -3.364  -0.226  653         156         -421
H26   0.637   -5.509  -0.581  445         -65         -500
H27   -0.841  -6.294  0.005   -117        121         50
H28   0.570   -6.144  1.098   -405        209         -888

Bond to hydrogen, length, relaxed length, force on H away from its neighbour:
C1–H14 1.098 1.080 -555
C1–H15 1.047 1.083 1344
C2–H16 1.040 1.082 1596
C3–H17 1.108 1.090 -566
C4–H18 1.127 1.096 -857
C4–H19 1.082 1.097 386
C6–H20 1.069 1.095 857
C6–H21 1.106 1.094 -277
C6–H22 1.052 1.086 1233
C8–H23 1.099 1.086 -529
C9–H24 1.029 1.078 2004
N10–H25 0.988 1.005 738
C12–H26 1.068 1.087 651
C12–H27 1.083 1.086 8
C12–H28 1.122 1.089 -958

O=C(O)CC=C=CCCCl

Energy above the relaxed shape: 3176 meV

atom  x (Å)   y (Å)   z (Å)   Fx (meV/Å)  Fy (meV/Å)  Fz (meV/Å)
O1    1.570   3.410   -0.777  58          -102        56
C2    1.426   2.444   -1.453  -1108       -3095       -2160
O3    2.032   2.274   -2.746  522         2986        2723
C4    0.504   1.086   -1.250  -2027       5809        -297
C5    -0.059  1.124   0.177   -289        7858        -7804
C6    0.039   0.185   0.889   1831        -9919       8577
C7    0.246   -0.837  1.727   -4113       -1082       -3270
C8    -0.812  -2.195  1.610   -1101       6111        3007
C9    -1.876  -1.895  0.493   1728        -9176       1328
Cl10  -1.101  -2.164  -1.077  -144        347         -283
H11   2.557   3.148   -2.711  -750        -1847       -828
H12   -0.328  1.249   -2.090  1777        -735        1826
H13   1.161   0.338   -1.444  1360        -2499       -616
H14   -0.431  2.072   0.497   -555        490         51
H15   1.066   -0.981  2.330   1731        -28         1111
H16   -0.138  -2.962  1.509   883         -2181       -557
H17   -1.275  -2.138  2.735   696         -671        -2837
H18   -2.710  -2.775  0.589   1788        2373        -314
H19   -2.264  -1.019  0.606   -2289       5360        288

Bond to hydrogen, length, relaxed length, force on H away from its neighbour:
O3–H11 1.020 0.966 -1997
C4–H12 1.193 1.093 -2624
C4–H13 1.014 1.088 2842
C5–H14 1.067 1.082 644
C7–H15 1.028 1.084 2036
C8–H16 1.026 1.092 2265
C8–H17 1.218 1.095 -2917
C9–H18 1.216 1.086 -2968
C9–H19 0.965 1.088 5821

C/N=C/Cc1ccco1

Energy above the relaxed shape: 929 meV

atom  x (Å)   y (Å)   z (Å)   Fx (meV/Å)  Fy (meV/Å)  Fz (meV/Å)
C1    2.769   1.623   1.176   144         163         -40
N2    2.188   0.898   0.062   -525        -481        716
C3    1.328   0.011   0.340   -527        -306        2995
C4    0.657   -0.788  -0.741  -194        -145        264
C5    -0.825  -0.712  -0.644  -33         -21         53
C6    -1.776  -0.060  -1.359  32          -16         7
C7    -3.029  -0.356  -0.730  -20         10          -10
C8    -2.741  -1.160  0.319   49          -6          -20
O9    -1.400  -1.391  0.391   -13         17          -49
H10   2.569   2.686   1.045   9           -4          -5
H11   3.850   1.491   1.160   3           1           -12
H12   2.382   1.302   2.149   -46         -57         -70
H13   0.939   -0.270  1.681   1106        795         -3891
H14   0.982   -0.406  -1.706  22          35          32
H15   0.966   -1.833  -0.660  8           14          15
H16   -1.603  0.555   -2.224  -3          6           -4
H17   -4.007  -0.016  -1.022  -1          -1          -1
H18   -3.339  -1.639  1.071   -13         -5          17

Bond to hydrogen, length, relaxed length, force on H away from its neighbour:
C1–H10 1.090 1.090 -5
C1–H11 1.089 1.089 3
C1–H12 1.095 1.095 -29
C3–H13 1.424 1.096 -4122
C4–H14 1.088 1.088 -10
C4–H15 1.093 1.093 -10
C6–H16 1.075 1.075 6
C7–H17 1.076 1.076 1
C8–H18 1.074 1.074 21